**Reaction energies, calculated (isolated molecules, 298.15 K, ±0.03 eV)**

reaction	reaction enthalpy (eV)	Gibbs energy of reaction (eV)
CSc1ccc2cccc([N+](=O)[O-])c2c1 + OO = CS(=O)c1ccc2cccc([N+](=O)[O-])c2c1 + O	-2.119	-2.061
CN(C)CNC(=O)NCCc1ccccc1 + O[N+](=O)[O-] = CN(C)CNC(=O)NCCc1ccc([N+](=O)[O-])cc1 + O	-1.296	-1.228
CC1C2C(N)C12 + ClCl = CC1(Cl)C2C(N)C21 + Cl	-1.419	-1.386
NC(=O)CNCc1ccccc1 + C = CCNCc1ccccc1 + NC=O	0.434	0.309